**Calculated vibrations (isolated molecules, harmonic)**

**NC[C@@H](O)C(=O)OCC(F)(F)F, C5H8F3NO3**

Harmonic vibrations (cm^-1): 30, 44, 59, 84, 113, 187, 222, 251, 263, 293, 335, 382, 409, 427, 503, 536, 552, 580, 634, 684, 797, 858, 866, 886, 936, 1005, 1028, 1065, 1102, 1142, 1207, 1212, 1223, 1248, 1266, 1323, 1334, 1346, 1366, 1429, 1439, 1465, 1488, 1508, 1654, 1810, 3016, 3030, 3108, 3110, 3176, 3516, 3603, 3757
Zero-point energy: 388.2 kJ/mol
Entropy at 298.15 K (vibrations below 60 cm^-1 counted as 60): 462.9 J/(mol K)
Rotational constants (GHz): 1.999, 0.458, 0.433

**OCCc1ccccc1/N=N/c1cccc2ccccc12, C18H16N2O**

Harmonic vibrations (cm^-1): 7, 48, 58, 60, 85, 122, 131, 162, 175, 187, 215, 253, 284, 324, 332, 412, 429, 445, 471, 475, 500, 508, 517, 535, 570, 577, 579, 599, 650, 660, 731, 748, 762, 774, 789, 799, 804, 821, 867, 882, 884, 888, 934, 942, 973, 976, 981, 999, 1002, 1004, 1034, 1051, 1057, 1073, 1105, 1114, 1127, 1162, 1171, 1174, 1189, 1204, 1217, 1225, 1244, 1248, 1265, 1290, 1316, 1339, 1365, 1370, 1388, 1408, 1422, 1473, 1476, 1482, 1484, 1496, 1517, 1524, 1528, 1549, 1620, 1625, 1633, 1648, 1673, 3002, 3047, 3075, 3099, 3175, 3177, 3180, 3189, 3191, 3201, 3204, 3204, 3216, 3218, 3224, 3670
Zero-point energy: 785.3 kJ/mol
Entropy at 298.15 K (vibrations below 60 cm^-1 counted as 60): 557.7 J/(mol K)
Rotational constants (GHz): 0.600, 0.176, 0.139

**COC(=O)C[C@@H](O)c1ccc(F)cc1, C10H11FO3**

Harmonic vibrations (cm^-1): 25, 44, 60, 68, 148, 155, 184, 203, 229, 304, 328, 371, 401, 421, 441, 496, 542, 558, 575, 626, 645, 704, 731, 796, 832, 849, 859, 906, 929, 959, 985, 1032, 1034, 1064, 1108, 1132, 1175, 1185, 1214, 1216, 1235, 1239, 1254, 1264, 1320, 1339, 1367, 1394, 1443, 1448, 1459, 1483, 1498, 1508, 1555, 1646, 1662, 1772, 3002, 3056, 3069, 3110, 3153, 3170, 3186, 3209, 3216, 3223, 3766
Zero-point energy: 517.9 kJ/mol
Entropy at 298.15 K (vibrations below 60 cm^-1 counted as 60): 481.8 J/(mol K)
Rotational constants (GHz): 2.064, 0.267, 0.251

**COc1cc(N)c(/C(=N/O)S(=O)(=O)NC(F)F)c(C(N)=O)c1, C10H12F2N4O5S**

Harmonic vibrations (cm^-1): 29, 34, 39, 50, 66, 88, 95, 119, 138, 157, 159, 200, 208, 221, 234, 253, 267, 287, 309, 334, 342, 365, 368, 388, 397, 408, 431, 455, 500, 504, 522, 544, 567, 572, 599, 607, 613, 623, 649, 660, 665, 687, 721, 736, 764, 791, 844, 866, 924, 952, 975, 1010, 1062, 1082, 1093, 1116, 1131, 1135, 1165, 1182, 1200, 1202, 1222, 1272, 1275, 1338, 1352, 1365, 1380, 1407, 1421, 1480, 1484, 1508, 1516, 1518, 1526, 1544, 1585, 1616, 1631, 1655, 1689, 1726, 3026, 3097, 3164, 3172, 3190, 3226, 3336, 3514, 3557, 3595, 3668, 3732
Zero-point energy: 643.0 kJ/mol
Entropy at 298.15 K (vibrations below 60 cm^-1 counted as 60): 630.7 J/(mol K)
Rotational constants (GHz): 0.366, 0.217, 0.199